**Calculated proton affinities of C=NOC(=O)CC(F)F (isolated molecules, 298.15 K, machine-learned potential, ±2 kJ/mol)**

ion formed: atom; proton affinity (kJ/mol)
C=[NH+]OC(=O)CC(F)F: N; 829
C=NOC(=[OH+])CC(F)F: O; 824
C=N[OH+]C(=O)CC(F)F: O; 726